Conformers (computed, gas phase, atoms numbered as in the SMILES, hydrogens last, from a machine-learned potential, ±0.004 eV)

C[C@@]12CCC[C@@]1(Cn1ccnc1)N[C@H](C(=O)O)Nc1ncoc12:

| conformer | shape | relative energy (eV) |
| --- | --- | --- |
| 1 | C5-C6-C7-N8 67°; C6-C7-N8-C9 85°; N13-C14-C15-O16 -8°; C14-C15-O17-H40 179° | 0.000 |
| 2 | C5-C6-C7-N8 74°; C6-C7-N8-C9 -88°; N13-C14-C15-O16 -1°; C14-C15-O17-H40 179° | 0.014 |

C[C@@]12CCC[C@]1(Cn1ccnc1)N[C@@H](C(=O)O)Nc1ncoc12:

| conformer | shape | relative energy (eV) |
| --- | --- | --- |
| 1 | C5-C6-C7-N8 -51°; C6-C7-N8-C9 -68°; N13-C14-C15-O16 6°; C14-C15-O17-H40 -178° | 0.000 |
| 2 | C5-C6-C7-N8 -48°; C6-C7-N8-C9 -63°; N13-C14-C15-O16 151°; C14-C15-O17-H40 -176° | 0.017 |
| 3 | C5-C6-C7-N8 -52°; C6-C7-N8-C9 105°; N13-C14-C15-O16 8°; C14-C15-O17-H40 -178° | 0.021 |
| 4 | C5-C6-C7-N8 -58°; C6-C7-N8-C9 -86°; N13-C14-C15-O16 -16°; C14-C15-O17-H40 179°; hydrogen bond N13-H···O16 2.14 Å | 0.056 |
| 5 | C5-C6-C7-N8 180°; C6-C7-N8-C9 69°; N13-C14-C15-O16 156°; C14-C15-O17-H40 7°; hydrogen bond O17-H···N13 1.97 Å | 0.077 |

C[C@@]12CCC[C@]1(Cn1ccnc1)N[C@H](C(=O)O)Nc1ncoc12:

| conformer | shape | relative energy (eV) |
| --- | --- | --- |
| 1 | C5-C6-C7-N8 -76°; C6-C7-N8-C9 63°; N13-C14-C15-O16 12°; C14-C15-O17-H40 -178°; hydrogen bond N13-H···O16 2.14 Å | 0.000 |
| 2 | C5-C6-C7-N8 -167°; C6-C7-N8-C9 -73°; N13-C14-C15-O16 -9°; C14-C15-O17-H40 178° | 0.070 |
| 3 | C5-C6-C7-N8 -57°; C6-C7-N8-C9 84°; N13-C14-C15-O16 -164°; C14-C15-O17-H40 -7°; hydrogen bond O17-H···N13 1.98 Å | 0.078 |
| 4 | C5-C6-C7-N8 -171°; C6-C7-N8-C9 101°; N13-C14-C15-O16 -139°; C14-C15-O17-H40 176° | 0.100 |
| 5 | C5-C6-C7-N8 -59°; C6-C7-N8-C9 -76°; N13-C14-C15-O16 -6°; C14-C15-O17-H40 178° | 0.123 |

C[S@@](=O)c1ccc([C@@H]2CO2)cc1:

| conformer | shape | relative energy (eV) |
| --- | --- | --- |
| 1 | C1-S2-C4-C5 78°; C6-C7-C8-C9 50° | 0.000 |
| 2 | C1-S2-C4-C5 81°; C6-C7-C8-C9 -131° | 0.013 |

CO/C=C/[C@@H](C=O)c1ccc(F)cc1:

| conformer | shape | relative energy (eV) |
| --- | --- | --- |
| 1 | C1-O2-C3-C4 0°; C3-C4-C5-C6 124°; C4-C5-C6-O7 12°; C4-C5-C8-C9 -69° | 0.000 |
| 2 | C1-O2-C3-C4 0°; C3-C4-C5-C6 124°; C4-C5-C6-O7 10°; C4-C5-C8-C9 105° | 0.001 |
| 3 | C1-O2-C3-C4 0°; C3-C4-C5-C6 24°; C4-C5-C6-O7 -116°; C4-C5-C8-C9 -40° | 0.021 |
| 4 | C1-O2-C3-C4 0°; C3-C4-C5-C6 -127°; C4-C5-C6-O7 -102°; C4-C5-C8-C9 116° | 0.031 |

CO/C=C\[C@@H](C=O)c1ccc(F)cc1:

| conformer | shape | relative energy (eV) |
| --- | --- | --- |
| 1 | C1-O2-C3-C4 -179°; C3-C4-C5-C6 158°; C4-C5-C6-O7 9°; C4-C5-C8-C9 111° | 0.000 |
| 2 | C1-O2-C3-C4 -172°; C3-C4-C5-C6 154°; C4-C5-C6-O7 7°; C4-C5-C8-C9 107° | 0.000 |
| 3 | C1-O2-C3-C4 -167°; C3-C4-C5-C6 152°; C4-C5-C6-O7 8°; C4-C5-C8-C9 -71° | 0.001 |
| 4 | C1-O2-C3-C4 136°; C3-C4-C5-C6 -29°; C4-C5-C6-O7 -77°; C4-C5-C8-C9 -50° | 0.040 |